Conformers (computed, isolated molecules, atoms numbered as in the SMILES, hydrogens last, ±0.1 kcal/mol)

COc1ccc(CC(Br)(OC)OC)cc1

conformer: shape, energy above the lowest (kcal/mol)
- 1: C1-O2-C3-C4 -178°; C5-C6-C7-C8 -61°; C6-C7-C8-Br9 -172°; C7-C8-O10-C11 -50°; C7-C8-O12-C13 -173°, 0.00
- 2: C1-O2-C3-C4 0°; C5-C6-C7-C8 62°; C6-C7-C8-Br9 172°; C7-C8-O10-C11 173°; C7-C8-O12-C13 50°, 0.04
- 3: C1-O2-C3-C4 -1°; C5-C6-C7-C8 -104°; C6-C7-C8-Br9 65°; C7-C8-O10-C11 -53°; C7-C8-O12-C13 -173°, 0.75
- 4: C1-O2-C3-C4 1°; C5-C6-C7-C8 -77°; C6-C7-C8-Br9 -64°; C7-C8-O10-C11 174°; C7-C8-O12-C13 53°, 0.88

COc1ccc(CC(OC)(OC)C(C)C)cc1

- 1: C1-O2-C3-C4 1°; C5-C6-C7-C8 -65°; C6-C7-C8-O9 -172°; C7-C8-O9-C10 -56°; C7-C8-O11-C12 176°, 0.00
- 2: C1-O2-C3-C4 179°; C5-C6-C7-C8 -121°; C6-C7-C8-O9 178°; C7-C8-O9-C10 179°; C7-C8-O11-C12 -60°, 0.47
- 3: C1-O2-C3-C4 1°; C5-C6-C7-C8 113°; C6-C7-C8-O9 55°; C7-C8-O9-C10 180°; C7-C8-O11-C12 67°, 1.17
- 4: C1-O2-C3-C4 -179°; C5-C6-C7-C8 -61°; C6-C7-C8-O9 -168°; C7-C8-O9-C10 -53°; C7-C8-O11-C12 163°, 2.91

COc1ccc(CC(OC)(OC)N(C)C)cc1

- 1: C1-O2-C3-C4 179°; C5-C6-C7-C8 62°; C6-C7-C8-O9 174°; C7-C8-O9-C10 -179°; C7-C8-O11-C12 -61°, 0.00
- 2: C1-O2-C3-C4 0°; C5-C6-C7-C8 65°; C6-C7-C8-O9 -65°; C7-C8-O9-C10 -63°; C7-C8-O11-C12 -178°, 0.02
- 3: C1-O2-C3-C4 -180°; C5-C6-C7-C8 113°; C6-C7-C8-O9 -172°; C7-C8-O9-C10 -55°; C7-C8-O11-C12 174°, 0.71
- 4: C1-O2-C3-C4 179°; C5-C6-C7-C8 -95°; C6-C7-C8-O9 -58°; C7-C8-O9-C10 -71°; C7-C8-O11-C12 -102°, 2.46
- 5: C1-O2-C3-C4 -180°; C5-C6-C7-C8 175°; C6-C7-C8-O9 58°; C7-C8-O9-C10 50°; C7-C8-O11-C12 -178°, 3.10

COc1ccc(CC(OC)OC)cc1

- 1: C1-O2-C3-C4 -1°; C5-C6-C7-C8 99°; C6-C7-C8-O9 73°; C7-C8-O9-C10 -168°; C7-C8-O11-C12 -59°, 0.00
- 2: C1-O2-C3-C4 0°; C5-C6-C7-C8 82°; C6-C7-C8-O9 161°; C7-C8-O9-C10 58°; C7-C8-O11-C12 169°, 0.06
- 3: C1-O2-C3-C4 0°; C5-C6-C7-C8 89°; C6-C7-C8-O9 -63°; C7-C8-O9-C10 113°; C7-C8-O11-C12 -177°, 0.61
- 4: C1-O2-C3-C4 0°; C5-C6-C7-C8 -85°; C6-C7-C8-O9 -62°; C7-C8-O9-C10 111°; C7-C8-O11-C12 -177°, 0.66
- 5: C1-O2-C3-C4 -2°; C5-C6-C7-C8 58°; C6-C7-C8-O9 -69°; C7-C8-O9-C10 -60°; C7-C8-O11-C12 -173°, 0.97

C#C/C(C)=C\B(O)O

- 1: C3-C5-B6-O7 1°; C5-B6-O7-H14 0°; C5-B6-O8-H15 180°, 0.00
- 2: C3-C5-B6-O7 1°; C5-B6-O7-H14 0°; C5-B6-O8-H15 0°, 2.68
- 3: C3-C5-B6-O7 0°; C5-B6-O7-H14 180°; C5-B6-O8-H15 0°, 4.76

15
C#C/C(C)=C\B(O)O conformer 1, 0.00 kcal/mol
C -2.0535 -1.4161 -0.5315
C -1.2272 -0.7318 0.0263
C -0.2769 0.0786 0.7339
C -0.6191 0.3378 2.1747
C 0.8320 0.5573 0.1359
B 1.2805 0.3348 -1.3451
O 0.5937 -0.3836 -2.2745
O 2.4582 0.9143 -1.7136
H -2.7800 -2.0162 -1.0217
H -1.5912 0.8235 2.2547
H -0.6792 -0.6010 2.7249
H 0.1345 0.9716 2.6349
H 1.4837 1.1592 0.7610
H -0.2211 -0.7584 -1.9276
H 2.6655 0.7302 -2.6323

15
C#C/C(C)=C\B(O)O conformer 2, 2.68 kcal/mol
C -0.6100 -1.2990 2.1810
C -0.3297 -0.9684 1.0523
C -0.0009 -0.6324 -0.3033
C 0.0724 -1.8050 -1.2410
C 0.2194 0.6413 -0.6871
B 0.1652 1.9342 0.2044
O -0.1057 1.9390 1.5315
O 0.3985 3.1599 -0.3501
H -0.8545 -1.5831 3.1749
H 0.8300 -2.5130 -0.9055
H -0.8795 -2.3350 -1.2607
H 0.3157 -1.4740 -2.2474
H 0.4585 0.7600 -1.7417
H -0.2666 1.0581 1.8788
H 0.5870 3.1173 -1.2862

15
C#C/C(C)=C\B(O)O conformer 3, 4.76 kcal/mol
C 0.1538 -0.1264 2.6991
C 0.3549 -0.1737 1.5095
C 0.7192 -0.2768 0.1291
C 2.1104 -0.7980 -0.1067
C -0.1085 0.0609 -0.8811
B -1.5624 0.6127 -0.7881
O -2.1696 0.8279 0.4068
O -2.2782 0.9044 -1.9216
H -0.0682 -0.0668 3.7353
H 2.8417 -0.1520 0.3786
H 2.2194 -1.7906 0.3294
H 2.3296 -0.8497 -1.1705
H 0.3132 -0.0737 -1.8748
H -3.0572 1.1721 0.2850
H -1.7981 0.7295 -2.7300

C#C/C(C)=C/C(=O)O

- 1: C3-C5-C6-O7 0°; C5-C6-O8-H14 -180°, 0.00
- 2: C3-C5-C6-O7 175°; C5-C6-O8-H14 -179°, 1.54
- 3: C3-C5-C6-O7 13°; C5-C6-O8-H14 1°, 4.94
- 4: C3-C5-C6-O7 -132°; C5-C6-O8-H14 6°, 6.73

14
C#C/C(C)=C/C(=O)O conformer 1, 0.00 kcal/mol
C -0.5800 -2.3489 -2.0305
C -0.4077 -1.4815 -1.2080
C -0.2413 -0.4799 -0.2024
C -1.0553 -0.6409 1.0543
C 0.6242 0.5259 -0.4434
C 0.8837 1.6094 0.5135
O 0.3771 1.7529 1.6002
O 1.7992 2.4756 0.0249
H -0.7225 -3.1051 -2.7619
H -1.6732 0.2375 1.2237
H -1.6852 -1.5219 0.9794
H -0.4029 -0.7336 1.9199
H 1.1685 0.5601 -1.3748
H 1.9153 3.1506 0.7050

14
C#C/C(C)=C/C(=O)O conformer 2, 1.54 kcal/mol
C 2.1478 -0.9304 2.1115
C 1.3088 -0.5677 1.3222
C 0.2740 -0.1508 0.4256
C -1.1310 -0.2984 0.9461
C 0.6523 0.3130 -0.7834
C -0.1979 0.7707 -1.8926
O 0.2520 1.2468 -2.9061
O -1.5266 0.6055 -1.7117
H 2.8969 -1.2454 2.7947
H -1.7756 0.4966 0.5909
H -1.1172 -0.3052 2.0324
H -1.5520 -1.2451 0.6073
H 1.7048 0.3704 -1.0173
H -1.9362 0.9400 -2.5198

14
C#C/C(C)=C/C(=O)O conformer 3, 4.94 kcal/mol
C 0.5599 1.2264 2.7136
C 0.2762 0.8171 1.6138
C -0.0951 0.3719 0.3049
C -1.1558 1.1812 -0.3807
C 0.5268 -0.7166 -0.1909
C 0.2768 -1.3075 -1.5260
O -0.3382 -0.8004 -2.4233
O 0.8244 -2.5356 -1.7054
H 0.8176 1.5769 3.6823
H -0.7340 2.1413 -0.6803
H -1.9609 1.3869 0.3225
H -1.5346 0.6786 -1.2614
H 1.2667 -1.2012 0.4338
H 1.2700 -2.8192 -0.9028

14
C#C/C(C)=C/C(=O)O conformer 4, 6.73 kcal/mol
C 1.6863 0.2811 2.5391
C 1.0492 0.1750 1.5195
C 0.2909 -0.0125 0.3200
C 0.0277 -1.4456 -0.0573
C -0.0862 1.0697 -0.3851
C -0.8295 1.0525 -1.6737
O -0.4980 1.7057 -2.6211
O -1.9368 0.2736 -1.7330
H 2.2484 0.3908 3.4332
H -0.6474 -1.9103 0.6622
H 0.9627 -2.0015 -0.0192
H -0.3895 -1.5395 -1.0557
H 0.2350 2.0516 -0.0684
H -2.1128 -0.0904 -0.8605